**Vibrations (computed, isolated molecules, harmonic)**

**CC(=O)Nc1cocc1C1CC1, C9H11NO2**

Frequencies (harmonic, cm-1): 41, 48, 71, 97, 108, 154, 190, 285, 314, 355, 418, 482, 498, 579, 606, 612, 635, 685, 768, 797, 806, 815, 837, 889, 929, 938, 968, 1024, 1054, 1058, 1068, 1084, 1088, 1137, 1174, 1199, 1208, 1226, 1245, 1272, 1316, 1373, 1407, 1432, 1472, 1479, 1498, 1513, 1556, 1619, 1673, 1753, 3057, 3136, 3142, 3144, 3156, 3157, 3233, 3249, 3281, 3333, 3642
Zero-point energy: 493 kJ/mol
Entropy at 298.15 K (vibrations below 60 cm^-1 counted as 60): 450.1 J/(mol K)
Rotational constants (GHz): 1.418, 0.679, 0.474

**CC(=O)Nc1cocc1C=O, C7H7NO3**

Frequencies (harmonic, cm-1): 40, 86, 94, 129, 145, 206, 285, 346, 352, 371, 490, 577, 599, 609, 661, 691, 750, 775, 826, 827, 908, 966, 1018, 1028, 1058, 1060, 1191, 1226, 1239, 1280, 1318, 1405, 1417, 1438, 1481, 1498, 1555, 1603, 1652, 1728, 1752, 2972, 3059, 3136, 3164, 3276, 3339, 3585
Zero-point energy: 354 kJ/mol
Entropy at 298.15 K (vibrations below 60 cm^-1 counted as 60): 419.2 J/(mol K)
Rotational constants (GHz): 1.681, 0.898, 0.588

**CC(=O)Nc1cocc1CO, C7H9NO3**

Frequencies (harmonic, cm-1): 44, 78, 87, 106, 130, 182, 233, 317, 357, 374, 395, 459, 566, 586, 609, 641, 662, 717, 772, 810, 822, 907, 966, 978, 1024, 1043, 1059, 1067, 1185, 1202, 1209, 1244, 1282, 1320, 1361, 1403, 1422, 1427, 1480, 1497, 1516, 1561, 1613, 1674, 1752, 3044, 3057, 3096, 3133, 3164, 3278, 3333, 3608, 3827
Zero-point energy: 417 kJ/mol
Entropy at 298.15 K (vibrations below 60 cm^-1 counted as 60): 432.4 J/(mol K)
Rotational constants (GHz): 1.581, 0.873, 0.578

**CC(=O)Nc1cocc1F, C6H6FNO2**

Frequencies (harmonic, cm-1): 45, 76, 93, 141, 239, 279, 356, 379, 464, 484, 594, 597, 622, 653, 657, 746, 796, 811, 907, 966, 1025, 1056, 1059, 1194, 1211, 1238, 1272, 1333, 1405, 1435, 1480, 1498, 1563, 1636, 1688, 1758, 3057, 3134, 3164, 3308, 3335, 3651
Zero-point energy: 307 kJ/mol
Entropy at 298.15 K (vibrations below 60 cm^-1 counted as 60): 400.7 J/(mol K)
Rotational constants (GHz): 2.637, 0.901, 0.674

**CC(=O)Oc1cocc1C, C7H8O3**

Frequencies (harmonic, cm-1): 49, 66, 95, 135, 152, 234, 244, 354, 355, 433, 589, 597, 609, 652, 655, 760, 787, 804, 898, 931, 1016, 1034, 1070, 1071, 1073, 1190, 1202, 1251, 1273, 1318, 1410, 1422, 1435, 1481, 1488, 1490, 1509, 1591, 1668, 1816, 3045, 3068, 3110, 3132, 3143, 3185, 3281, 3342
Zero-point energy: 368 kJ/mol
Entropy at 298.15 K (vibrations below 60 cm^-1 counted as 60): 412.5 J/(mol K)
Rotational constants (GHz): 2.577, 0.959, 0.705